# Computed acidities (isolated molecules, 298.15 K, ±0.6 kcal/mol)

## CCc1cccc(S(=O)(=O)NCS(C)(=O)=O)c1

ion formed	atom	deprotonation enthalpy (kcal/mol)
CCc1cccc(S(=O)(=O)[N-]CS(C)(=O)=O)c1	N	328.4
CCc1cccc(S(=O)(=O)N[CH-]S(C)(=O)=O)c1	C	350.5

## CCc1cccc(S(=O)(=O)NCSC)c1

ion formed	atom	deprotonation enthalpy (kcal/mol)
CCc1cccc(S(=O)(=O)[N-]CSC)c1	N	338.5

## CN(C)CNS(=O)(=O)c1cccc(C(F)(F)F)c1

ion formed	atom	deprotonation enthalpy (kcal/mol)
CN(C)C[N-]S(=O)(=O)c1cccc(C(F)(F)F)c1	N	336.1